# Bonds broken and formed (computed, gas phase, 298.15 K, bond dissociation enthalpies in kJ/mol, ±2 kJ/mol)

CCC(C)(C)CSC + Cl -> CCC(C)(C)Cl + CSC: ΔH 9.6 kJ/mol
  broken: C-C in CCC(C)(C)CSC 328.1, Cl-H in Cl 431.1
  formed: C-Cl in CCC(C)(C)Cl 358.5, C-H in CSC 391.1